**Geometry, calculated (gas phase, Å, at the energy minimum)**

27
C9H10F3N5
H 0.384 -5.058 1.381
N 0.315 -1.204 0.622
C -1.338 2.435 -1.388
H 2.713 1.161 0.860
F -2.605 2.313 -3.351
H -0.953 0.866 1.133
H -0.708 -2.985 0.569
F -3.036 3.941 -1.997
H -0.869 3.532 0.342
C 0.247 -2.511 0.763
H 2.054 -5.087 1.715
C -0.570 1.461 0.306
N 2.547 -2.717 1.376
C -2.670 2.655 -2.053
C 1.683 0.834 0.724
H -0.093 0.592 -1.704
N -1.350 2.689 0.057
C 2.604 -1.394 1.222
N 0.835 1.756 0.485
C 1.508 -0.620 0.854
C 1.366 -3.284 1.145
N 1.287 -4.644 1.241
H -0.595 3.000 -1.954
C -0.920 0.979 -1.118
H -1.752 0.283 -1.128
F -3.651 1.936 -1.506
H 3.565 -0.929 1.405
SMILES: Nc1cnc(/C=N\[C@@H]2C[C@@H](C(F)(F)F)N2)cn1

41
C11H20BrN5O2S2
N -0.563 -3.270 -0.908
C 1.855 0.654 1.518
H -0.832 -4.239 -0.977
O -2.764 -3.205 0.227
C -1.180 1.945 1.511
H -0.916 2.608 -1.108
C -1.014 0.988 0.340
H 0.131 0.500 -4.357
C -2.289 0.237 -0.042
C -0.427 1.651 -0.908
H 3.061 -2.856 -0.086
N 2.685 1.226 0.675
C -0.620 0.733 -2.122
S 0.774 0.913 -3.258
H -2.817 -0.143 0.832
H 0.688 3.039 1.317
H -0.506 -1.332 -2.370
S -1.576 -2.441 0.056
C -1.894 -0.937 -0.950
H -0.067 3.140 2.893
H -2.979 0.883 -0.586
H 0.635 1.847 -0.750
H -1.525 1.008 -2.672
H -1.803 2.796 1.219
H -1.714 1.424 2.312
H 0.423 -3.087 -0.714
H 1.813 1.818 3.273
H 3.754 0.422 -1.012
N 1.706 -0.674 1.239
H 2.627 -2.121 -1.474
C 2.451 -0.942 0.119
C 1.093 1.360 2.594
H -0.315 0.224 0.652
N -0.711 -0.648 -1.655
H 0.525 0.629 3.175
Br -3.423 -1.372 -2.173
C 0.151 2.459 2.069
C 3.070 0.232 -0.203
N 2.389 -2.220 -0.496
O -0.867 -1.974 1.216
H 0.973 -1.276 1.585
SMILES: Nc1cnc(CCC[C@@H]2C[C@@H](S)N[C@@](Br)(S(N)(=O)=O)C2)[nH]1

41
C11H20BrN5O2S2
H 1.705 -0.624 1.226
H 3.584 0.788 0.767
H -0.434 -1.202 1.807
H 0.659 0.294 -1.487
H -2.369 -4.932 2.337
H -0.352 -2.599 0.723
C -2.319 -1.960 1.259
C 2.825 1.766 -0.953
H -3.480 1.125 0.861
N -1.750 -4.203 2.658
H -1.487 1.295 -0.718
H 3.706 3.717 -4.443
C -1.546 0.569 0.092
H 4.565 1.543 -2.156
C 1.557 0.130 0.452
H 1.087 0.995 0.920
H 1.113 -1.345 -1.042
N 3.739 2.062 -1.915
H -1.269 -1.171 -1.119
H -4.052 -1.017 1.666
H -1.110 1.032 0.979
H -5.067 -0.276 -0.691
N -3.115 -0.823 1.343
C -3.006 0.264 0.397
C 0.670 -0.420 -0.660
H -1.203 -4.444 3.470
O -3.890 -2.909 3.107
C 3.363 3.246 -2.510
C 2.922 0.563 -0.073
C -0.778 -0.702 -0.261
Br -3.004 -3.353 -0.080
H 1.607 4.482 -2.046
S -3.869 0.005 -1.215
S -2.486 -2.765 2.882
C 2.215 3.612 -1.866
N 4.156 3.788 -3.543
N 1.887 2.686 -0.898
H 4.377 4.757 -3.373
C -0.872 -1.663 0.919
O -1.669 -2.055 3.813
H 3.387 -0.255 -0.630
SMILES: Nc1cnc(CCC[C@@H]2C[C@@H](S)N[C@](Br)(S(N)(=O)=O)C2)[nH]1

41
C11H20BrN5O2S2
H -0.797 1.791 1.400
C 1.086 -2.154 -1.126
H -0.924 3.674 -0.196
H -2.382 -0.012 1.105
H 1.478 -1.147 -1.282
H 1.166 -0.878 4.031
H -3.021 0.714 -0.374
H 0.674 -4.169 2.965
S 1.444 2.138 -0.819
C -1.033 -0.113 -0.583
H -0.583 -3.349 -1.749
H -1.627 -2.082 -0.042
H 2.188 3.837 0.374
H 2.166 4.205 -1.278
C -1.408 -1.539 -0.964
C -0.317 -2.293 -1.728
H -2.328 -1.534 -1.557
C 1.445 -2.164 2.500
N 0.732 -3.581 0.896
H 2.142 -2.145 4.377
N -1.203 2.739 -0.464
C -0.712 0.749 -1.801
O 2.276 1.648 -1.869
C -2.119 0.582 0.230
H 1.925 -0.643 1.095
H -3.746 2.943 0.665
H 1.760 -2.830 -1.654
C 1.132 -2.465 0.333
H -1.604 0.843 -2.425
C 0.919 -3.402 2.251
H 0.080 0.324 -2.417
S -2.833 2.881 1.642
H -0.278 -1.957 -2.767
N 1.718 3.723 -0.513
O 1.468 1.497 0.469
H -0.149 -0.164 0.051
C -0.309 2.159 -1.395
N 1.584 -1.577 1.265
Br -0.271 3.303 -2.994
N 1.878 -1.489 3.657
C -1.619 1.938 0.692
SMILES: Nc1cnc(CCC[C@@H]2C[C@H](S)N[C@@](Br)(S(N)(=O)=O)C2)[nH]1

29
C8H9BF3N5O3
H -4.779 0.446 -0.382
C -2.357 1.068 0.805
H -0.452 -2.248 2.611
C -0.075 -1.430 2.002
O 2.028 0.779 2.089
F 1.465 2.158 -2.384
C -1.167 -0.598 1.438
N -2.178 -1.099 0.673
F 2.519 0.817 -3.699
B 1.691 1.111 0.809
C 1.519 -0.040 -0.232
H -2.372 -2.064 0.472
H 2.068 1.565 2.639
H 1.012 -2.955 -1.428
C 2.340 1.122 -2.425
H -2.663 2.095 0.707
C 1.834 -0.031 -1.623
N 1.214 -1.989 -1.246
N -4.085 -0.270 -0.532
H 0.577 -0.793 2.590
N -1.249 0.708 1.539
C -2.943 -0.039 0.254
C 1.122 -1.358 -0.055
H -3.867 -0.300 -1.518
F 3.495 1.594 -1.945
H 1.342 2.616 -0.401
N 1.669 -1.193 -2.228
O 0.679 -2.103 0.969
O 1.612 2.432 0.500
SMILES: Nc1cnc(COc2[nH]nc(C(F)(F)F)c2B(O)O)[nH]1

24
C9H9N5O
O -1.366 0.799 0.338
C 2.561 2.331 -1.646
H 0.470 4.976 -1.414
N 1.822 1.363 -1.106
N -1.391 -1.822 1.021
C -1.583 -3.130 1.417
N -2.810 -3.515 1.984
H -2.996 -4.491 1.811
C 2.118 3.643 -1.778
H -2.028 -1.042 1.062
C 0.599 1.689 -0.678
C 0.845 3.967 -1.327
H 3.547 2.045 -1.987
H -2.838 -3.355 2.982
N 0.458 -2.922 0.464
C 0.064 2.968 -0.764
C -0.156 -1.770 0.469
C -0.436 -3.787 1.070
H 2.761 4.387 -2.225
H -0.202 -4.827 1.216
H 1.330 -0.650 -0.409
N 0.395 -0.602 -0.032
H -0.934 3.146 -0.393
C -0.230 0.595 -0.074
SMILES: Nc1cnc(NC(=O)c2ccccn2)[nH]1